## Calculated isomers (gas phase, 298.15 K)

### C17H28N6O (±0.015 eV)

isomer	ΔH relative to the lowest isomer listed (eV)
CN(C)c1ccccc1/C=C\[C@@H]1CN[C@H](N(C)CNC(N)=O)NC1	0.271
CN(C)c1ccccc1/C=C\[C@@H]1CN[C@@H](N(C)CNC(N)=O)NC1	0.176
CN(C)c1ccccc1/C=C/[C@@H]1CN[C@@H](N(C)CNC(N)=O)NC1	0.063
CN(C)c1ccccc1/C=C/[C@@H]1CN[C@H](N(C)CNC(N)=O)NC1	0.000

### C13H18S (±0.01 eV)

isomer	ΔH relative to the lowest isomer listed (eV)
CSc1cccc(/C=C\CC(C)C)c1	0.072
CSc1cccc(/C=C/CC(C)C)c1	0.000

### C8H11NO2 (±0.009 eV)

isomer	ΔH relative to the lowest isomer listed (eV)
CC(C)[C@H]1C[C@H](C#N)C(=O)O1	0.006
CC(C)[C@H]1C[C@@H](C#N)C(=O)O1	0.000

### C4H7FO2 (±0.007 eV)

isomer	ΔH relative to the lowest isomer listed (eV)
OC/C=C/[C@H](O)F	0.022
OC/C=C\[C@H](O)F	0.000

### C11H16BrClF3NOSSi (±0.013 eV)

isomer	ΔH relative to the lowest isomer listed (eV)
CSC[C@H](c1nc(C(F)(F)F)co1)[C@@H](Br)[Si](C)(C)CCl	0.018
CSC[C@H](c1nc(C(F)(F)F)co1)[C@H](Br)[Si](C)(C)CCl	0.000

### C12H23NOS (±0.03 eV)

isomer	ΔH relative to the lowest isomer listed (eV)
CC(C)[C@]12CSCC[C@H]1CCCNCO2	0.546
CN(C)[C@H]1CCC[C@H]2SCC[C@]21CCO	0.329
CC(C)[C@H]1S[C@H](C)C[C@H]2OC[C@@H](CN)[C@@H]21	0.116
N[C@H]1CCC[C@H]1[C@H](O)[C@@H]1CCCCSC1	0.000

### C10H19NO (±0.02 eV)

isomer	ΔH relative to the lowest isomer listed (eV)
OCC[C@H]1CNC[C@@H]2CCC[C@@H]12	0.038
OCC[C@H]1CC[C@@H]2CCNC[C@H]12	0.000

### C13H21ClF2N2OS (±0.013 eV)

isomer	ΔH relative to the lowest isomer listed (eV)
O/N=C\C(F)(F)[C@H]1CS[C@H]1CCC[C@@H]1CC[C@H](Cl)CN1	0.354
O/N=C/C(F)(F)[C@H]1CS[C@H]1CCC[C@H]1CC[C@H](Cl)CN1	0.047
O/N=C/C(F)(F)[C@H]1CS[C@@H]1CCC[C@@H]1CC[C@H](Cl)CN1	0.020
O/N=C/C(F)(F)[C@H]1CS[C@@H]1CCC[C@H]1CC[C@@H](Cl)CN1	0.000